Conformers of N#Cc1ccc(/C=N\C(=O)CN)cc1, computed (gas phase, atoms numbered as in the SMILES, hydrogens last, machine-learned potential, ±0.1 kcal/mol):

| conformer | shape | ΔE (kcal/mol) |
| --- | --- | --- |
| 1 | C5-C6-C7-N8 155°; C7-N8-C9-O10 96°; N8-C9-C11-N12 -177°; C9-C11-N12-H20 -56° | 0.00 |
| 2 | C5-C6-C7-N8 167°; C7-N8-C9-O10 -85°; N8-C9-C11-N12 -153°; C9-C11-N12-H20 -47° | 0.16 |
| 3 | C5-C6-C7-N8 -146°; C7-N8-C9-O10 73°; N8-C9-C11-N12 37°; C9-C11-N12-H20 174° | 1.38 |
| 4 | C5-C6-C7-N8 154°; C7-N8-C9-O10 95°; N8-C9-C11-N12 -165°; C9-C11-N12-H20 -19°; hydrogen bond N12-H···O10 2.20 Å | 1.50 |
| 5 | C5-C6-C7-N8 154°; C7-N8-C9-O10 97°; N8-C9-C11-N12 22°; C9-C11-N12-H20 -73° | 1.70 |